Electron affinities of radicals (computed, isolated molecules, 298.15 K, machine-learned potential, ±2 kJ/mol)

radical: anion, electron affinity (kJ/mol)
CC(C)CCCC[CH]C(=O)O: CC(C)CCCC[CH-]C(=O)O, 174
CC(C)CCCCCC([O])=O: CC(C)CCCCCC(=O)[O-], 335